# Heats of reaction (calculated, gas phase, 298.15 K, machine-learned potential, ±3 kJ/mol)

{"reaction": "C=CC(C(=O)O)S(C)=O + chlorine (ClCl) -> C=CC(Cl)(C(=O)O)S(C)=O + hydrogen chloride (Cl)", "type": "chlorination of a saturated carbon", "delta_h_kj_per_mol": -93.0, "gibbs_energy_of_reaction_kj_per_mol": -88.9}
{"reaction": "C=CC(C(=O)O)S(C)=O + methanol (CO) -> C=CC(C(=O)OC)S(C)=O + water (O)", "type": "esterification with methanol", "delta_h_kj_per_mol": -13.5, "gibbs_energy_of_reaction_kj_per_mol": -10.1}
{"reaction": "C=CC(C(=O)O)S(C)=O + chlorine (ClCl) -> C=CC(C(=O)O)S(=O)CCl + hydrogen chloride (Cl)", "type": "chlorination of a saturated carbon", "delta_h_kj_per_mol": -91.4, "gibbs_energy_of_reaction_kj_per_mol": -87.5}
{"reaction": "C=CC(C(=O)O)S(C)=O + water (O) -> CS(=O)C(CCO)C(=O)O", "type": "addition of water to the C=C bond", "delta_h_kj_per_mol": -34.7, "gibbs_energy_of_reaction_kj_per_mol": 13.6}
{"reaction": "O=C(NCO)C(CBr)[N+](=O)[O-] -> C=C(C(=O)NCO)[N+](=O)[O-] + hydrogen bromide (Br)", "type": "loss of hydrogen bromide", "delta_h_kj_per_mol": 66.8, "gibbs_energy_of_reaction_kj_per_mol": 23.1}
{"reaction": "O=C(NCO)C(CBr)[N+](=O)[O-] + methane (C) -> CC(CBr)[N+](=O)[O-] + O=CNCO", "type": "exchange of groups with methane", "delta_h_kj_per_mol": 18.7, "gibbs_energy_of_reaction_kj_per_mol": 7.9}
{"reaction": "O=C(NCO)C(CBr)[N+](=O)[O-] + chlorine (ClCl) -> O=C(NCO)C(Cl)(CBr)[N+](=O)[O-] + hydrogen chloride (Cl)", "type": "chlorination of a saturated carbon", "delta_h_kj_per_mol": -94.5, "gibbs_energy_of_reaction_kj_per_mol": -90.9}
{"reaction": "O=C(NCO)C(CBr)[N+](=O)[O-] + methane (C) -> CC(=O)NCO + O=[N+]([O-])CCBr", "type": "exchange of groups with methane", "delta_h_kj_per_mol": 6.0, "gibbs_energy_of_reaction_kj_per_mol": -7.6}